Calculated heats of reaction (gas phase, 298.15 K, from a machine-learned potential, ±3 kJ/mol)

reaction: type, heat of reaction (kJ/mol), Gibbs energy of reaction (kJ/mol), log10 K
N#C[SiH2]OCC=O + OO (hydrogen peroxide) = N#C[SiH2]OCC(=O)O + O (water): oxidation of the C(=O)-H group with hydrogen peroxide, -368.5, -363.0, 63.6
N#C[SiH2]OCC=O + CN (methylamine) = CN=CCO[SiH2]C#N + O (water): imine formation with methylamine, -39.1, -29.5, 5.2
N#Cc1ccc([SiH2]OCCl)cc1 + C (methane) = C#N (hydrogen cyanide) + Cc1ccc([SiH2]OCCl)cc1: exchange of groups with methane, 32.2, 27.4, -4.8
N#Cc1ccc([SiH2]OCCl)cc1 + ClCl (chlorine) = N#Cc1ccc([SiH2]OC(Cl)Cl)cc1 + Cl (hydrogen chloride): chlorination of a saturated carbon, -116.0, -112.0, 19.6